Conformers (computed, gas phase, atoms numbered as in the SMILES, hydrogens last, ±0.1 kcal/mol)

C=C(C)/C=C(\C)S(C)(=O)=O:

{"conformer": "1", "shape": "C1-C2-C4-C5 -44°; C4-C5-S7-C8 -112°", "energy_above_the_lowest_kcal_per_mol": 0.00}
{"conformer": "2", "shape": "C1-C2-C4-C5 45°; C4-C5-S7-C8 -111°", "energy_above_the_lowest_kcal_per_mol": 0.28}
{"conformer": "3", "shape": "C1-C2-C4-C5 179°; C4-C5-S7-C8 107°", "energy_above_the_lowest_kcal_per_mol": 0.37}

C=C(C)/C=C(/C)[Si](C)(C)C:

{"conformer": "1", "shape": "C1-C2-C4-C5 -64°; C4-C5-Si7-C8 -39°", "energy_above_the_lowest_kcal_per_mol": 0.00}
{"conformer": "2", "shape": "C1-C2-C4-C5 60°; C4-C5-Si7-C8 -93°", "energy_above_the_lowest_kcal_per_mol": 0.04}

C=C(C)/C=C(\C)[Si](C)(C)C:

{"conformer": "1", "shape": "C1-C2-C4-C5 -44°; C4-C5-Si7-C8 -127°", "energy_above_the_lowest_kcal_per_mol": 0.00}
{"conformer": "2", "shape": "C1-C2-C4-C5 180°; C4-C5-Si7-C8 0°", "energy_above_the_lowest_kcal_per_mol": 0.65}

C=C(C)C=O:

{"conformer": "1", "shape": "C1-C2-C4-O5 -180°", "energy_above_the_lowest_kcal_per_mol": 0.00}
{"conformer": "2", "shape": "C1-C2-C4-O5 1°", "energy_above_the_lowest_kcal_per_mol": 3.42}

11
C=C(C)C=O conformer 1, 0.00 kcal/mol
C 1.0294 -0.0267 1.0664
C 0.1275 0.0562 0.0820
C -0.9465 -0.9462 -0.1874
C 0.1994 1.2331 -0.8069
O -0.5592 1.4254 -1.7304
H 1.7760 0.7464 1.1929
H 1.0440 -0.8546 1.7607
H -0.8590 -1.3310 -1.2024
H -1.9272 -0.4781 -0.1151
H -0.8924 -1.7737 0.5156
H 1.0077 1.9493 -0.5753

11
C=C(C)C=O conformer 2, 3.42 kcal/mol
C 1.1175 0.9885 0.0328
C 0.1136 0.1082 0.0808
C -0.5117 -0.5333 -1.1198
C -0.4381 -0.2818 1.4073
O -0.0511 0.1494 2.4689
H 1.5124 1.4048 0.9485
H 1.5522 1.2980 -0.9069
H -1.5814 -0.3240 -1.1615
H -0.0565 -0.1701 -2.0376
H -0.3983 -1.6178 -1.0872
H -1.2585 -1.0219 1.3747